## Calculated reaction enthalpies from bond strengths (isolated molecules, 298.15 K, bond dissociation enthalpies in kcal/mol, ±0.6 kcal/mol)

N#Cc1ccc(C(N)(C#N)CB(O)O)cc1 + methane, C -> Cc1ccc(C#N)cc1 + N#CC(N)CB(O)O; broken C-C in N#Cc1ccc(C(N)(C#N)CB(O)O)cc1 84.8, C-H in methane, C 104.7; formed C-C in Cc1ccc(C#N)cc1 104.2, C-H in N#CC(N)CB(O)O 81.6; ΔH 189.5 - 185.8 = 3.7 kcal/mol